Enthalpies of homolysis, calculated (gas phase, 298.15 K, from a machine-learned potential, ±2 kJ/mol)

NC(=O)C1COC(N)C1:

bond: radicals formed | enthalpy of homolysis (kJ/mol)
- C-N: [NH2] (amino radical) + NC1CC([C]=O)CO1 | 420.3
- C-C: N[C]=O + NC1C[CH]CO1 | 360.7
- C-N: NC(=O)C1C[CH]OC1 + [NH2] (amino radical) | 370.8
- N-H: [NH]C(=O)C1COC(N)C1 + [H] (hydrogen atom) | 474.3
- C-H: NC(=O)[C]1COC(N)C1 + [H] (hydrogen atom) | 388.8
- C-H: NC(=O)C1[CH]OC(N)C1 + [H] (hydrogen atom) | 389.7
- C-H: N[C]1CC(C(N)=O)CO1 + [H] (hydrogen atom) | 389.9
- N-H: [NH]C1CC(C(N)=O)CO1 + [H] (hydrogen atom) | 432.5
- C-H: NC(=O)C1[CH]C(N)OC1 + [H] (hydrogen atom) | 413.8

CC(O)COP(=O)(O)O:

- C-C: [CH3] (methyl radical) + O=P(O)(O)OC[CH]O | 358.9
- C-O: C[CH]COP(=O)(O)O + [OH] (hydroxyl radical) | 421.3
- C-C: C[CH]O + [CH2]OP(=O)(O)O | 385.6
- C-O: [CH2]C(C)O + [O]P(=O)(O)O | 412.7
- O-P: CC(O)C[O] + O=[P](O)O | 486.3
- O-P: CC(O)CO[P](=O)O + [OH] (hydroxyl radical) | 527.6
- C-H: [CH2]C(O)COP(=O)(O)O + [H] (hydrogen atom) | 430.6
- C-H: C[C](O)COP(=O)(O)O + [H] (hydrogen atom) | 393.3
- O-H: CC([O])COP(=O)(O)O + [H] (hydrogen atom) | 458.2
- C-H: CC(O)[CH]OP(=O)(O)O + [H] (hydrogen atom) | 418.5
- O-H: CC(O)COP([O])(=O)O + [H] (hydrogen atom) | 492.5